# Bond dissociation enthalpies (computed, isolated molecules, 298.15 K, some bonds left out, ±0.6 kcal/mol)

## C#CCC(NC(C)C)C(=O)O

{"bond": "C-C", "radicals_formed": "C#C[CH2] + CC(C)N[CH]C(=O)O", "bond_dissociation_enthalpy_kcal_per_mol": 59.4}
{"bond": "C-N", "radicals_formed": "C#CC[CH]C(=O)O + CC(C)[NH]", "bond_dissociation_enthalpy_kcal_per_mol": 79.6}
{"bond": "C-H", "radicals_formed": "C#CC[C](NC(C)C)C(=O)O + [H]", "bond_dissociation_enthalpy_kcal_per_mol": 80.3}
{"bond": "C-N", "radicals_formed": "C#CCC([NH])C(=O)O + C[CH]C", "bond_dissociation_enthalpy_kcal_per_mol": 84.4}
{"bond": "C-C", "radicals_formed": "C#CCC(N[CH]C)C(=O)O + [CH3]", "bond_dissociation_enthalpy_kcal_per_mol": 84.8}
{"bond": "C-C", "radicals_formed": "C#CC[CH]NC(C)C + O=[C]O", "bond_dissociation_enthalpy_kcal_per_mol": 85.1}
{"bond": "C-H", "radicals_formed": "C#C[CH]C(NC(C)C)C(=O)O + [H]", "bond_dissociation_enthalpy_kcal_per_mol": 89.6}
{"bond": "C-H", "radicals_formed": "C#CCC(N[C](C)C)C(=O)O + [H]", "bond_dissociation_enthalpy_kcal_per_mol": 93.0}
{"bond": "N-H", "radicals_formed": "C#CCC([N]C(C)C)C(=O)O + [H]", "bond_dissociation_enthalpy_kcal_per_mol": 96.8}
{"bond": "C-H", "radicals_formed": "C#CCC(NC([CH2])C)C(=O)O + [H]", "bond_dissociation_enthalpy_kcal_per_mol": 102.0}
{"bond": "C-O", "radicals_formed": "C#CCC([C]=O)NC(C)C + [OH]", "bond_dissociation_enthalpy_kcal_per_mol": 109.3}
{"bond": "C-C", "radicals_formed": "[C]#C + [CH2]C(NC(C)C)C(=O)O", "bond_dissociation_enthalpy_kcal_per_mol": 126.1}
{"bond": "C-H", "radicals_formed": "[C]#CCC(NC(C)C)C(=O)O + [H]", "bond_dissociation_enthalpy_kcal_per_mol": 133.4}

## C#CCC(Nc1ccc([N+](=O)[O-])cc1)C(=O)O

{"bond": "C-C", "radicals_formed": "C#C[CH2] + O=C(O)[CH]Nc1ccc([N+](=O)[O-])cc1", "bond_dissociation_enthalpy_kcal_per_mol": 57.4}
{"bond": "C-N", "radicals_formed": "C#CC[CH]C(=O)O + [NH]c1ccc([N+](=O)[O-])cc1", "bond_dissociation_enthalpy_kcal_per_mol": 69.7}
{"bond": "C-C", "radicals_formed": "C#CC[CH]Nc1ccc([N+](=O)[O-])cc1 + O=[C]O", "bond_dissociation_enthalpy_kcal_per_mol": 81.8}
{"bond": "C-H", "radicals_formed": "C#CC[C](Nc1ccc([N+](=O)[O-])cc1)C(=O)O + [H]", "bond_dissociation_enthalpy_kcal_per_mol": 82.1}
{"bond": "C-H", "radicals_formed": "C#C[CH]C(Nc1ccc([N+](=O)[O-])cc1)C(=O)O + [H]", "bond_dissociation_enthalpy_kcal_per_mol": 88.9}
{"bond": "N-H", "radicals_formed": "C#CCC([N]c1ccc([N+](=O)[O-])cc1)C(=O)O + [H]", "bond_dissociation_enthalpy_kcal_per_mol": 92.7}
{"bond": "C-N", "radicals_formed": "C#CCC([NH])C(=O)O + O=[N+]([O-])c1cc[c]cc1", "bond_dissociation_enthalpy_kcal_per_mol": 102.2}
{"bond": "C-O", "radicals_formed": "C#CCC([C]=O)Nc1ccc([N+](=O)[O-])cc1 + [OH]", "bond_dissociation_enthalpy_kcal_per_mol": 109.3}
{"bond": "C-H", "radicals_formed": "C#CCC(Nc1[c]cc([N+](=O)[O-])cc1)C(=O)O + [H]", "bond_dissociation_enthalpy_kcal_per_mol": 112.0}
{"bond": "C-H", "radicals_formed": "C#CCC(Nc1c[c]c([N+](=O)[O-])cc1)C(=O)O + [H]", "bond_dissociation_enthalpy_kcal_per_mol": 114.6}
{"bond": "C-C", "radicals_formed": "[C]#C + [CH2]C(Nc1ccc([N+](=O)[O-])cc1)C(=O)O", "bond_dissociation_enthalpy_kcal_per_mol": 124.1}
{"bond": "C-H", "radicals_formed": "[C]#CCC(Nc1ccc([N+](=O)[O-])cc1)C(=O)O + [H]", "bond_dissociation_enthalpy_kcal_per_mol": 133.6}